Calculated reaction thermochemistry (gas phase, 298.15 K, ±0.8 kcal/mol)

| reaction | type | reaction enthalpy (kcal/mol) | ΔG (kcal/mol) | log10 K |
| --- | --- | --- | --- | --- |
| N#Cc1ccc(C2=CC2CF)cc1 + chlorine (ClCl) = N#Cc1ccc(C2=CC2C(F)Cl)cc1 + hydrogen chloride (Cl) | chlorination of a saturated carbon | -31.7 | -30.7 | 22.5 |
| N#Cc1ccc(C2=CC2CF)cc1 + chlorine (ClCl) = N#Cc1ccc(C2=CC2CF)c(Cl)c1 + hydrogen chloride (Cl) | chlorination of the aromatic ring | -28.4 | -27.7 | 20.3 |
| N#Cc1ccc(C2=CC2CF)cc1 + hydrogen bromide (Br) = N#Cc1ccc(C2C(Br)C2CF)cc1 | addition of hydrogen bromide to the C=C bond | -33.0 | -21.4 | 15.7 |
| N#Cc1ccc(C2=CC2CF)cc1 + water (O) = NC(=O)c1ccc(C2=CC2CF)cc1 | addition of water to the C≡N bond | -17.8 | -6.4 | 4.7 |
| N#Cc1ccc(C2=CC2CF)cc1 + chlorine (ClCl) = N#Cc1ccc(C2=CC2(Cl)CF)cc1 + hydrogen chloride (Cl) | chlorination of a saturated carbon | -32.6 | -31.8 | 23.3 |
| N#Cc1ccc(C2=CC2CF)cc1 + nitric acid (O[N+](=O)[O-]) = N#Cc1ccc(C2=CC2CF)c([N+](=O)[O-])c1 + water (O) | nitration of the aromatic ring with nitric acid | -24.7 | -22.9 | 16.8 |
| N#Cc1ccc(C2=CC2CF)cc1 + methane (C) = CC1C=C1c1ccc(C#N)cc1 + fluoromethane (CF) | exchange of groups with methane | 6.5 | 5.1 | -3.7 |
| N#Cc1ccc(C2=CC2CF)cc1 + water (O) = N#Cc1ccc(C2(O)CC2CF)cc1 | addition of water to the C=C bond | -29.7 | -17.7 | 13.0 |